Isomers (calculated, isolated molecules, 298.15 K)

**C2H2N4O (±1.4 kJ/mol)**

isomer	relative enthalpy (kJ/mol)
O=Cc1nnn[nH]1	5
O=Cn1ncnn1	1
O=Cn1cnnn1	0
O=Cc1nn[nH]n1	8

**C8H8ClF (±1.9 kJ/mol)**

isomer	relative enthalpy (kJ/mol)
FCCc1ccc(Cl)cc1	8
Cc1ccc([C@@H](F)Cl)cc1	0

**C9H17N (±0.8 kJ/mol)**

isomer	relative enthalpy (kJ/mol)
C=C[C@@H]1CCC[C@@H]1N(C)C	1
C=C[C@@H]1CCC[C@H]1N(C)C	0

**C9H10N2O5 (±3 kJ/mol)**

isomer	relative enthalpy (kJ/mol)
N[C@@](O)(CC(=O)O)c1ccc([N+](=O)[O-])cc1	0
COc1ccc([C@@H](N[N+](=O)[O-])C(=O)O)cc1	129
COCN(C(=O)O)c1ccc([N+](=O)[O-])cc1	70
N[C@@](O)(Cc1ccc([N+](=O)[O-])cc1)C(=O)O	11

**C8H11F3OS (±1 kJ/mol)**

isomer	relative enthalpy (kJ/mol)
FC(F)(F)O[C@@H]1CCC[C@H]2CS[C@H]21	0
FC(F)(F)O[C@@H]1CCC[C@@H]2CS[C@@H]21	1
FC(F)(F)O[C@@H]1CCC[C@@H]2CS[C@H]21	17
FC(F)(F)O[C@@H]1CCC[C@H]2CS[C@@H]21	21

**C6H8N6O (±2 kJ/mol)**

isomer	relative enthalpy (kJ/mol)
Cc1n[nH]c(OCn2cncn2)n1	0
c1cnn(CCCc2nnno2)n1	200
CC(=O)N[C@@H](C)n1nnnc1C#N	54

**C7H10ClNS (±1.9 kJ/mol)**

isomer	relative enthalpy (kJ/mol)
CC(C)(C)c1csnc1Cl	22
N#C[C@@H]1C[C@@H](Cl)CC[C@@H]1S	0
N#C[C@@H]1C[C@@H](S)CC[C@H]1Cl	4
N[C@@H](CCCl)c1cccs1	30

**C4H8FNO3 (±1.7 kJ/mol)**

isomer	relative enthalpy (kJ/mol)
COCN[C@@H](F)C(=O)O	40
COCN(CF)C(=O)O	0
COCC[C@@H](F)[N+](=O)[O-]	335
NCCOC(=O)[C@@H](O)F	14
COCOC(=O)[C@@H](N)F	46